Calculated effects of one substituent (gas phase, 298.15 K, from a machine-learned potential, ±0.5 kcal/mol)

Bond dissociation enthalpy

| substituent | molecule | product | bond dissociation enthalpy (kcal/mol) |
| --- | --- | --- | --- |
| carboxymethyl | C#CCCC(O)CC(=O)O | C#CC[CH]C(O)CC(=O)O + [H] | 101.5 |
| H | C#CCCCO | C#CC[CH]CO + [H] | 100.8 |
| ethyl | C#CCCC(O)CC | C#CC[CH]C(O)CC + [H] | 100.7 |
| hydroxymethyl | C#CCCC(O)CO | C#CC[CH]C(O)CO + [H] | 101.3 |
| aminomethyl | C#CCCC(O)CN | C#CC[CH]C(O)CN + [H] | 101.1 |
| amino | C#CCCC(N)O | C#CC[CH]C(N)O + [H] | 101.2 |
| hydroxy | C#CCCC(O)O | C#CC[CH]C(O)O + [H] | 101.7 |
| fluoromethyl | C#CCCC(O)CF | C#CC[CH]C(O)CF + [H] | 102.1 |
| phenoxy | C#CCCC(O)Oc1ccccc1 | C#CC[CH]C(O)Oc1ccccc1 + [H] | 101.9 |
| methylsulfonyl | C#CCCC(O)S(C)(=O)=O | C#CC[CH]C(O)S(C)(=O)=O + [H] | 100.0 |

| substituent | molecule | product | bond dissociation enthalpy (kcal/mol) |
| --- | --- | --- | --- |
| nitro | O=[N+]([O-])C(Br)Cc1ccc(C(F)(F)F)cc1 | O=[N+]([O-])[CH]Cc1ccc(C(F)(F)F)cc1 + [Br] | 63.1 |
| bromo | FC(F)(F)c1ccc(CC(Br)Br)cc1 | FC(F)(F)c1ccc(C[CH]Br)cc1 + [Br] | 66.1 |
| formyl | O=CC(Br)Cc1ccc(C(F)(F)F)cc1 | O=C[CH]Cc1ccc(C(F)(F)F)cc1 + [Br] | 59.9 |
| 2-hydroxyethyl | OCCC(Br)Cc1ccc(C(F)(F)F)cc1 | OCC[CH]Cc1ccc(C(F)(F)F)cc1 + [Br] | 71.7 |
| acetoxy | CC(=O)OC(Br)Cc1ccc(C(F)(F)F)cc1 | CC(=O)O[CH]Cc1ccc(C(F)(F)F)cc1 + [Br] | 69.3 |
| H | FC(F)(F)c1ccc(CCBr)cc1 | [CH2]Cc1ccc(C(F)(F)F)cc1 + [Br] | 71.3 |
| mercapto | FC(F)(F)c1ccc(CC(S)Br)cc1 | FC(F)(F)c1ccc(C[CH]S)cc1 + [Br] | 62.7 |
| carbamoyl | NC(=O)C(Br)Cc1ccc(C(F)(F)F)cc1 | NC(=O)[CH]Cc1ccc(C(F)(F)F)cc1 + [Br] | 64.6 |
| 2-thienyl | FC(F)(F)c1ccc(CC(Br)c2cccs2)cc1 | FC(F)(F)c1ccc(C[CH]c2cccs2)cc1 + [Br] | 56.0 |

Deprotonation enthalpy

| substituent | molecule | product | deprotonation enthalpy (kcal/mol) |
| --- | --- | --- | --- |
| cyano | N#CCNC(=O)CC(F)(F)F | N#CCNC(=O)[CH-]C(F)(F)F | 346.7 |
| cyanomethyl | N#CCCNC(=O)CC(F)(F)F | N#CCCNC(=O)[CH-]C(F)(F)F | 348.9 |
| carboxy | O=C(O)CNC(=O)CC(F)(F)F | O=C(O)CNC(=O)[CH-]C(F)(F)F | 339.1 |
| methoxycarbonyl | COC(=O)CNC(=O)CC(F)(F)F | COC(=O)CNC(=O)[CH-]C(F)(F)F | 354.5 |
| hydroxymethyl | O=C(CC(F)(F)F)NCCO | O=C([CH-]C(F)(F)F)NCCO | 346.8 |
| amino | NCNC(=O)CC(F)(F)F | NCNC(=O)[CH-]C(F)(F)F | 354.5 |
| vinyl | C=CCNC(=O)CC(F)(F)F | C=CCNC(=O)[CH-]C(F)(F)F | 355.8 |
| methoxymethyl | COCCNC(=O)CC(F)(F)F | COCCNC(=O)[CH-]C(F)(F)F | 357.9 |
| fluoro | O=C(CC(F)(F)F)NCF | O=C([CH-]C(F)(F)F)NCF | 349.6 |
| tert-butyl | CC(C)(C)CNC(=O)CC(F)(F)F | CC(C)(C)CNC(=O)[CH-]C(F)(F)F | 355.4 |
| H | CNC(=O)CC(F)(F)F | CNC(=O)[CH-]C(F)(F)F | 356.9 |
| methylsulfonyl | CS(=O)(=O)CNC(=O)CC(F)(F)F | CS(=O)(=O)CNC(=O)[CH-]C(F)(F)F | 341.2 |